# Calculated conformers (isolated molecules, atoms numbered as in the SMILES, hydrogens last, from a machine-learned potential, ±0.1 kcal/mol)

## CC(=O)O[C@H](C)Cc1ccc(C)cc1

conformer: shape | relative energy (kcal/mol)
- 1: C1-C2-O4-C5 -179°; C2-O4-C5-C6 -156°; O4-C5-C7-C8 -172°; C5-C7-C8-C9 74° | 0.00
- 2: C1-C2-O4-C5 -177°; C2-O4-C5-C6 -87°; O4-C5-C7-C8 -63°; C5-C7-C8-C9 95° | 0.40
- 3: C1-C2-O4-C5 -179°; C2-O4-C5-C6 -86°; O4-C5-C7-C8 -64°; C5-C7-C8-C9 -81° | 0.42
- 4: C1-C2-O4-C5 180°; C2-O4-C5-C6 -82°; O4-C5-C7-C8 -174°; C5-C7-C8-C9 -105° | 0.59
- 5: C1-C2-O4-C5 -180°; C2-O4-C5-C6 -81°; O4-C5-C7-C8 67°; C5-C7-C8-C9 -81° | 1.07

## CC(=O)NC=C=CS

- 1: C1-C2-N4-C5 -178°; C2-N4-C5-C6 -180°; C6-C7-S8-H15 -2° | 0.00
- 2: C1-C2-N4-C5 0°; C2-N4-C5-C6 -179°; C6-C7-S8-H15 0° | 1.98
- 3: C1-C2-N4-C5 0°; C2-N4-C5-C6 -180°; C6-C7-S8-H15 -177° | 2.47
- 4: C1-C2-N4-C5 1°; C2-N4-C5-C6 10°; C6-C7-S8-H15 -5° | 2.94
- 5: C1-C2-N4-C5 1°; C2-N4-C5-C6 15°; C6-C7-S8-H15 167° | 3.26

## C#C[C@H](C=C)S/C=C/S

- 1: C2-C3-C4-C5 130°; C2-C3-S6-C7 -175°; C3-S6-C7-C8 133°; C7-C8-S9-H17 154° | 0.00
- 2: C2-C3-C4-C5 -7°; C2-C3-S6-C7 -63°; C3-S6-C7-C8 -126°; C7-C8-S9-H17 2° | 0.05
- 3: C2-C3-C4-C5 122°; C2-C3-S6-C7 55°; C3-S6-C7-C8 124°; C7-C8-S9-H17 0° | 0.32
- 4: C2-C3-C4-C5 -4°; C2-C3-S6-C7 63°; C3-S6-C7-C8 178°; C7-C8-S9-H17 0° | 0.74
- 5: C2-C3-C4-C5 -5°; C2-C3-S6-C7 62°; C3-S6-C7-C8 178°; C7-C8-S9-H17 -178° | 1.08

## C=C(C)/C=C\Cc1ccc(C#N)cc1

- 1: C1-C2-C4-C5 175°; C4-C5-C6-C7 -99°; C5-C6-C7-C8 41° | 0.00
- 2: C1-C2-C4-C5 -47°; C4-C5-C6-C7 -131°; C5-C6-C7-C8 -108° | 0.00
- 3: C1-C2-C4-C5 177°; C4-C5-C6-C7 -97°; C5-C6-C7-C8 30° | 0.00
- 4: C1-C2-C4-C5 180°; C4-C5-C6-C7 -118°; C5-C6-C7-C8 73° | 0.40

## CC(=O)OCN(C)N=O

- 1: C1-C2-O4-C5 180°; C2-O4-C5-N6 92°; O4-C5-N6-C7 -78°; C5-N6-N8-O9 -173° | 0.00
- 2: C1-C2-O4-C5 179°; C2-O4-C5-N6 178°; O4-C5-N6-C7 -69°; C5-N6-N8-O9 -172° | 1.11
- 3: C1-C2-O4-C5 -179°; C2-O4-C5-N6 79°; O4-C5-N6-C7 -108°; C5-N6-N8-O9 -5° | 1.77
- 4: C1-C2-O4-C5 -180°; C2-O4-C5-N6 -177°; O4-C5-N6-C7 70°; C5-N6-N8-O9 176° | 1.80
- 5: C1-C2-O4-C5 178°; C2-O4-C5-N6 179°; O4-C5-N6-C7 -79°; C5-N6-N8-O9 4° | 3.08

## c1ccc(CN[C@H]2CCCCC[C@H]3OCC[C@H]32)cc1

- 1: C3-C4-C5-N6 -106°; C4-C5-N6-C7 68°; C5-N6-C7-C8 91°; hydrogen bond N6-H···O14 2.21 Å | 0.00
- 2: C3-C4-C5-N6 50°; C4-C5-N6-C7 177°; C5-N6-C7-C8 84° | 1.09
- 3: C3-C4-C5-N6 -147°; C4-C5-N6-C7 -179°; C5-N6-C7-C8 82° | 1.14
- 4: C3-C4-C5-N6 132°; C4-C5-N6-C7 172°; C5-N6-C7-C8 56° | 2.58